# Geometry of CCCC(=O)C[C@@H](O)C(C)C, C9H18O2 (computed, gas phase, Å, at the energy minimum)

29
CCCC(=O)C[C@@H](O)C(C)C C9H18O2
H -0.99 1.81 0.49
H 2.66 0.98 -3.26
H 0.68 -1.01 -0.83
C 0.15 1.11 -0.87
H -0.67 0.97 -1.58
C -1.77 -2.43 2.24
C -1.49 -1.70 3.54
C -0.82 -0.70 0.63
H -1.51 -0.62 3.40
H 0.29 2.79 -3.06
H -0.87 -2.77 0.30
H 1.03 0.31 -3.35
O -0.19 2.12 0.06
H 0.28 -2.29 1.53
C 0.39 -0.21 -0.14
H 1.97 3.29 -2.83
H -0.51 -1.97 3.94
C 1.38 1.59 -1.64
H 0.75 3.66 -1.60
C 1.08 2.92 -2.32
O -1.80 -0.01 0.80
H 1.21 -0.10 0.57
H -1.78 -3.50 2.41
H 2.21 -0.35 -2.21
H -2.23 -1.95 4.30
H -2.76 -2.15 1.87
C -0.74 -2.11 1.17
C 1.85 0.57 -2.67
H 2.17 1.74 -0.90

Rotational constants (GHz): 2.597, 0.457, 0.416